Calculated geometry and vibrations (gas phase, Å, at the energy minimum):

CC(C)c1[nH]nc([C@@H](O)C(F)F)c1C(F)(F)F, C9H11F5N2O

28
CC(C)c1[nH]nc([C@@H](O)C(F)F)c1C(F)(F)F
H -3.458 0.709 -0.624
C -0.684 0.413 -0.199
C -1.429 1.275 -1.172
H -2.126 2.722 0.284
H -2.256 -0.191 1.075
N -1.281 -0.203 0.840
F 1.567 1.834 -1.350
F 2.544 -2.470 -0.360
F 1.758 -0.146 -2.152
H -0.569 3.133 -0.444
F 1.130 -3.540 0.915
H 3.042 -3.290 1.392
C -2.802 0.693 -1.497
C 0.755 -0.732 1.059
C -1.550 2.705 -0.642
H -0.838 1.296 -2.088
H -2.061 3.333 -1.371
C 1.729 0.544 -1.005
H -3.285 1.291 -2.268
H 0.735 -1.891 3.122
N -0.435 -0.901 1.616
C 2.223 -2.741 0.930
F 2.940 0.438 -0.449
H -2.728 -0.333 -1.853
O 1.686 -1.760 3.026
C 0.658 0.091 -0.085
C 1.921 -1.448 1.677
H 2.815 -0.830 1.623

Vibrational wavenumbers, cm⁻¹: 32, 50, 54, 61, 82, 118, 127, 146, 151, 218, 234, 254, 267, 278, 285, 316, 368, 382, 401, 416, 452, 470, 530, 556, 571, 589, 625, 653, 702, 726, 754, 768, 843, 905, 937, 978, 988, 1042, 1067, 1100, 1118, 1129, 1144, 1168, 1179, 1189, 1194, 1214, 1272, 1316, 1323, 1344, 1349, 1390, 1394, 1407, 1413, 1427, 1440, 1460, 1494, 1500, 1512, 1518, 1522, 1554, 1624, 3032, 3038, 3074, 3104, 3106, 3115, 3119, 3131, 3137, 3676, 3773
Zero-point energy: 130.6 kcal/mol
Entropy at 298.15 K (vibrations below 60 cm^-1 counted as 60): 548.1 J/(mol K)
Rotational constants (GHz): 0.674, 0.363, 0.293

CNc1ccccc1C/C(=N/OC(=O)Nc1ccccc1)[N+](=O)[O-], C16H16N4O4

40
CNc1ccccc1C/C(=N/OC(=O)Nc1ccccc1)[N+](=O)[O-]
H 5.014 0.692 2.110
H 5.404 -2.510 4.926
C -0.091 1.001 -2.081
H 2.255 -2.583 2.012
H -2.790 2.977 -3.339
O 1.112 -1.545 0.394
C -3.061 0.228 -1.356
C -1.240 0.807 -3.013
O 1.535 0.419 -0.701
C -2.843 -1.785 0.027
N 0.247 2.399 -1.739
H -1.410 -0.952 -1.195
C 5.332 -0.839 3.577
H 6.191 -0.344 4.006
C -2.538 1.124 -2.314
O 0.764 3.047 -2.637
H -4.932 3.538 -2.227
H -3.824 -2.215 -0.175
H -4.701 -0.113 -0.006
C -4.940 1.733 -1.054
H -1.104 1.458 -3.876
C -4.275 0.555 -0.739
H -1.213 -0.230 -3.347
H -2.131 -2.597 0.144
N 2.948 -0.229 0.854
N 0.516 0.016 -1.563
H -2.895 -1.230 0.969
C 4.670 -0.254 2.508
C 4.890 -2.053 4.092
C 3.784 -2.671 3.524
C -4.416 2.620 -1.985
N -2.411 -0.963 -1.084
C 1.806 -0.586 0.223
C -3.214 2.303 -2.605
H 3.367 0.632 0.546
H -5.875 1.956 -0.560
H 3.433 -3.615 3.916
C 3.559 -0.881 1.942
C 3.111 -2.098 2.450
O -0.033 2.789 -0.623

Vibrational wavenumbers, cm⁻¹: 10, 17, 24, 29, 44, 51, 55, 77, 85, 115, 144, 161, 177, 233, 234, 248, 258, 272, 292, 332, 347, 352, 384, 412, 454, 479, 498, 511, 526, 530, 554, 580, 588, 624, 624, 642, 684, 702, 736, 747, 761, 764, 766, 788, 819, 845, 854, 859, 870, 881, 919, 948, 956, 985, 988, 990, 1005, 1016, 1032, 1054, 1067, 1090, 1111, 1122, 1155, 1174, 1176, 1179, 1195, 1202, 1209, 1211, 1255, 1269, 1303, 1325, 1339, 1347, 1352, 1361, 1399, 1465, 1470, 1479, 1488, 1500, 1512, 1531, 1536, 1566, 1576, 1610, 1636, 1648, 1656, 1657, 1715, 1846, 3005, 3063, 3082, 3122, 3145, 3168, 3170, 3187, 3190, 3199, 3210, 3213, 3217, 3250, 3590, 3631
Zero-point energy: 194.6 kcal/mol
Entropy at 298.15 K (vibrations below 60 cm^-1 counted as 60): 652.0 J/(mol K)
Rotational constants (GHz): 0.491, 0.110, 0.098

CC(=O)CCC(=N)OC[S@@](C)=O, C7H13NO3S

25
CC(=O)CCC(=N)OC[S@@](C)=O
H -2.203 1.630 0.933
H 1.806 1.971 -1.141
O -0.915 -1.065 1.201
O 2.654 1.037 1.047
C -0.133 1.619 -0.357
C 2.260 -0.027 0.619
H 2.327 -0.505 -1.439
C 1.031 1.212 -1.209
H 1.409 -1.600 1.726
C 2.404 -1.308 1.386
C -2.329 0.913 0.126
C -2.690 -1.642 -0.643
H 0.790 -0.878 -0.669
H 3.064 -1.166 2.236
N -0.158 2.376 0.651
H 2.776 -2.104 0.741
H 0.700 1.133 -2.244
H -2.607 -2.699 -0.407
H -3.703 -1.410 -0.967
H -1.959 -1.358 -1.395
H 0.780 2.707 0.851
O -1.277 0.997 -0.799
H -3.279 1.053 -0.388
S -2.330 -0.753 0.874
C 1.581 -0.131 -0.734

Vibrational wavenumbers, cm⁻¹: 37, 62, 67, 87, 90, 115, 165, 198, 220, 235, 246, 286, 337, 356, 398, 418, 471, 516, 591, 606, 663, 694, 701, 768, 814, 874, 888, 916, 954, 958, 972, 1013, 1038, 1063, 1090, 1093, 1125, 1194, 1214, 1238, 1270, 1315, 1332, 1351, 1382, 1397, 1411, 1456, 1458, 1466, 1475, 1478, 1482, 1486, 1732, 1771, 3037, 3041, 3047, 3075, 3077, 3103, 3114, 3138, 3151, 3154, 3162, 3164, 3532
Zero-point energy: 127.0 kcal/mol
Entropy at 298.15 K (vibrations below 60 cm^-1 counted as 60): 492.5 J/(mol K)
Rotational constants (GHz): 1.203, 0.591, 0.489

CC(=O)NCOC(=O)Cc1ccc(Cl)cc1, C11H12ClNO3

28
CC(=O)NCOC(=O)Cc1ccc(Cl)cc1
N -0.542 1.357 2.000
C -0.701 2.758 0.022
C 1.639 -0.583 -2.616
H 2.505 -0.385 -3.229
H -0.330 0.207 3.695
H -1.483 3.340 -0.453
H 1.758 -2.734 0.768
C 1.753 -1.297 -1.428
O 1.550 -0.610 2.250
H 2.725 -1.650 -1.111
O -2.443 1.293 0.770
C 0.391 -0.119 -3.007
C -0.739 -0.362 -2.236
H -1.967 0.215 2.949
Cl 0.241 0.785 -4.476
C 0.634 -1.558 -0.641
C 0.639 -1.236 1.767
H 0.432 1.608 1.987
H -0.152 2.219 -0.752
C -0.611 -1.083 -1.056
C -1.331 1.748 0.943
C -0.899 0.217 2.771
H -1.701 0.015 -2.550
H -0.008 3.416 0.543
H 0.003 -3.029 0.800
C 0.777 -2.274 0.684
H -1.486 -1.251 -0.443
O -0.655 -1.009 2.050

Vibrational wavenumbers, cm⁻¹: 17, 39, 48, 61, 82, 86, 93, 129, 184, 207, 236, 320, 326, 346, 392, 393, 416, 438, 508, 512, 561, 602, 633, 641, 656, 710, 734, 778, 827, 843, 845, 877, 884, 958, 977, 988, 1001, 1007, 1036, 1060, 1116, 1120, 1123, 1149, 1174, 1200, 1216, 1262, 1291, 1314, 1325, 1335, 1341, 1403, 1436, 1439, 1476, 1483, 1487, 1494, 1529, 1540, 1620, 1644, 1770, 1787, 3048, 3083, 3122, 3125, 3150, 3168, 3185, 3196, 3199, 3212, 3214, 3635
Zero-point energy: 137.0 kcal/mol
Entropy at 298.15 K (vibrations below 60 cm^-1 counted as 60): 532.3 J/(mol K)
Rotational constants (GHz): 0.709, 0.332, 0.259

N#C[C@@H](O[C@@H]1CC[C@@H](CCO)CCS1)[C@]12CCCC[C@H]1CNCC2, C19H32N2O2S

56
N#C[C@@H](O[C@@H]1CC[C@@H](CCO)CCS1)[C@]12CCCC[C@H]1CNCC2
C -1.221 6.088 -1.985
H 1.610 -4.684 -0.954
S 0.637 0.550 -1.622
H 0.435 5.847 -0.661
H -1.923 6.347 -1.186
H -2.337 -3.800 -1.449
C 2.245 -4.493 1.100
O 1.120 -0.259 0.815
C 0.104 -2.419 1.220
C -1.228 -3.092 1.589
C -0.557 3.939 -0.790
C 0.280 2.137 -2.422
C -0.723 -0.345 2.310
H -0.290 7.795 -2.014
H -1.428 3.406 -2.683
H 2.416 -4.106 3.222
H 1.416 -2.324 -0.479
C 1.139 -2.628 2.339
H 1.482 3.463 -0.284
C 1.662 -4.055 2.435
C 0.499 3.439 0.196
H -1.630 2.176 -1.463
H -0.755 -1.945 -1.458
C 0.613 -2.981 -0.131
H 0.638 5.053 -2.213
H 2.626 -5.513 1.162
H -1.650 -2.621 2.479
C -2.242 -3.079 0.454
C -0.494 -2.977 -1.187
N -1.202 0.075 3.276
H 3.094 -3.848 0.849
H -1.777 5.530 -2.737
H 2.130 1.287 0.109
H 0.526 2.026 1.829
H -2.562 -2.046 0.240
H 0.694 -2.319 3.289
C 1.188 -4.393 0.011
O -0.762 7.254 -2.650
C -0.087 5.253 -1.418
H 0.863 -4.742 2.725
C -0.918 2.900 -1.861
H 1.985 -1.965 2.151
H -0.814 1.794 0.727
H 0.555 4.160 1.013
N -1.653 -3.726 -0.710
H 0.085 1.828 -3.449
H -0.117 -3.459 -2.090
H 0.377 -5.093 0.218
C -0.122 -0.893 1.073
C 1.089 0.969 0.106
H 1.180 2.752 -2.447
H -1.029 -4.133 1.843
H -3.131 -3.633 0.754
C 0.247 2.044 0.775
H -1.468 4.146 -0.218
H -0.816 -0.687 0.255

Vibrational wavenumbers, cm⁻¹: 18, 25, 44, 57, 70, 80, 95, 105, 121, 134, 161, 165, 174, 187, 207, 220, 229, 249, 271, 287, 292, 311, 337, 338, 350, 376, 385, 399, 407, 428, 439, 444, 463, 499, 510, 534, 537, 581, 598, 610, 652, 672, 696, 762, 773, 798, 810, 818, 843, 870, 881, 902, 904, 910, 921, 930, 937, 972, 978, 981, 1004, 1012, 1021, 1024, 1030, 1042, 1051, 1067, 1074, 1090, 1099, 1101, 1106, 1116, 1126, 1129, 1142, 1158, 1172, 1177, 1187, 1200, 1204, 1214, 1216, 1236, 1250, 1259, 1261, 1285, 1297, 1310, 1312, 1314, 1320, 1324, 1338, 1341, 1347, 1358, 1359, 1365, 1370, 1377, 1379, 1385, 1390, 1393, 1398, 1400, 1402, 1407, 1410, 1432, 1434, 1471, 1483, 1484, 1488, 1491, 1492, 1498, 1501, 1503, 1506, 1514, 1515, 1523, 1524, 2281, 2928, 2975, 3005, 3009, 3012, 3016, 3021, 3029, 3033, 3034, 3036, 3043, 3045, 3053, 3053, 3060, 3062, 3068, 3072, 3072, 3074, 3078, 3082, 3084, 3085, 3088, 3097, 3101, 3103, 3104, 3537, 3841
Zero-point energy: 313.3 kcal/mol
Entropy at 298.15 K (vibrations below 60 cm^-1 counted as 60): 676.4 J/(mol K)
Rotational constants (GHz): 0.489, 0.102, 0.098

N#C[C@@H](O[C@@H]1CC[C@H](CCO)CCS1)[C@@]12CCCC[C@@H]1CNCC2, C19H32N2O2S

56
N#C[C@@H](O[C@@H]1CC[C@H](CCO)CCS1)[C@@]12CCCC[C@@H]1CNCC2
H -1.000 2.163 4.474
H 1.520 -2.020 -3.468
H 0.222 1.414 3.478
H 2.236 0.250 -6.046
N 0.335 -2.497 3.897
C -1.714 0.445 3.396
C -0.992 1.993 1.017
C 3.489 -0.092 -0.204
C -2.614 -1.430 1.961
H -1.562 0.207 -0.048
C -1.606 -0.273 2.041
S 2.604 -1.482 0.546
C -1.836 0.720 0.878
H 3.562 -0.979 -4.434
H -4.397 -0.417 2.651
H -0.472 3.531 2.434
H 0.564 -0.075 1.934
C 1.872 0.206 -5.015
C -0.185 -0.867 1.896
H -2.542 -2.032 2.870
H 1.804 2.140 -4.810
H -2.754 0.741 3.547
H 4.450 -1.056 -1.863
H -3.437 1.699 -0.150
H -1.266 2.686 0.218
H -3.653 1.658 1.601
C -0.836 1.689 3.506
H -5.066 0.108 0.360
H 4.422 -0.018 0.355
O -0.062 -1.581 0.678
H 0.065 1.757 0.859
C 0.964 -1.129 -0.177
H 1.859 0.461 -2.382
H 3.727 0.738 -4.112
H 0.919 -0.038 -0.272
H 2.916 0.816 0.004
H 4.350 0.694 -1.969
O 1.197 1.410 -4.673
C 2.577 -0.330 -2.624
H -1.479 -0.261 4.196
C -3.317 1.072 0.734
C 1.894 -1.704 -2.493
H -2.349 -2.066 1.116
H -0.165 -1.323 -1.953
H 1.111 -0.571 -4.971
H 0.480 -2.836 -1.331
C -1.138 2.669 2.378
H -2.154 3.051 2.497
C 0.723 -1.789 -1.519
C 3.787 -0.203 -1.693
C -4.045 -0.960 1.762
H -4.694 -1.825 1.631
C 0.122 -1.786 3.010
C 3.021 -0.099 -4.070
N -4.107 -0.138 0.560
H 2.652 -2.436 -2.206

Vibrational wavenumbers, cm⁻¹: 8, 20, 39, 46, 67, 72, 100, 113, 129, 148, 157, 161, 180, 198, 207, 244, 257, 261, 271, 285, 304, 310, 339, 348, 359, 369, 390, 399, 419, 428, 455, 462, 471, 495, 505, 520, 528, 537, 602, 622, 648, 680, 693, 744, 787, 803, 822, 826, 828, 845, 863, 885, 890, 911, 922, 929, 950, 964, 979, 984, 996, 1015, 1031, 1034, 1040, 1050, 1062, 1064, 1075, 1078, 1098, 1104, 1112, 1115, 1125, 1140, 1145, 1160, 1177, 1178, 1188, 1196, 1202, 1213, 1221, 1224, 1258, 1267, 1279, 1282, 1290, 1311, 1316, 1318, 1320, 1323, 1333, 1339, 1340, 1360, 1365, 1370, 1377, 1381, 1382, 1385, 1391, 1393, 1394, 1404, 1409, 1411, 1416, 1424, 1435, 1463, 1475, 1483, 1485, 1487, 1488, 1493, 1497, 1499, 1500, 1509, 1515, 1520, 1521, 2288, 2946, 2952, 2998, 3005, 3011, 3018, 3019, 3024, 3027, 3029, 3031, 3034, 3039, 3042, 3043, 3044, 3052, 3060, 3063, 3070, 3074, 3076, 3079, 3081, 3084, 3089, 3092, 3097, 3101, 3102, 3534, 3839
Zero-point energy: 313.2 kcal/mol
Entropy at 298.15 K (vibrations below 60 cm^-1 counted as 60): 672.0 J/(mol K)
Rotational constants (GHz): 0.321, 0.137, 0.120